Computed reaction energies (isolated molecules, 298.15 K, ±2 kJ/mol)

reaction	type	heat of reaction (kJ/mol)
NCC=CC(F)(F)F + Br = NCCC(Br)C(F)(F)F	addition of hydrogen bromide to the C=C bond	-66
NCC=CC(F)(F)F + BrBr = NCC(Br)C(Br)C(F)(F)F	addition of bromine to the C=C bond	-101
NCC=CC(F)(F)F + C = C=CCN + CC(F)(F)F	exchange of groups with methane	4
NCC=CC(F)(F)F + Cl = NCC(Cl)CC(F)(F)F	addition of hydrogen chloride to the C=C bond	-71
NCC=CC(F)(F)F + Br = NCC(Br)CC(F)(F)F	addition of hydrogen bromide to the C=C bond	-79
NCC=CC(F)(F)F + ClCl = NC(Cl)C=CC(F)(F)F + Cl	chlorination of a saturated carbon	-140
NCC=CC(F)(F)F + C=CC=C = NCC1CC=CCC1C(F)(F)F	Diels-Alder reaction with 1,3-butadiene	-169
NCC=CC(F)(F)F + O = NCCC(O)C(F)(F)F	addition of water to the C=C bond	-55
NCC=CC(N)=O + [H][H] = NCCCC(N)=O	hydrogenation of the C=C bond	-122
NCC=CC(N)=O + O = NCC(O)CC(N)=O	addition of water to the C=C bond	-59
NCC=CC(N)=O + BrBr = NCC(Br)C(Br)C(N)=O	addition of bromine to the C=C bond	-107
NCC=CC(N)=O + Cl = NCCC(Cl)C(N)=O	addition of hydrogen chloride to the C=C bond	-58
NCC=CC(N)=O + Cl = NCC(Cl)CC(N)=O	addition of hydrogen chloride to the C=C bond	-69
NCC=CC(N)=O + C = CC=CCN + NC=O	exchange of groups with methane	40
NCC=CC(N)=O + O = N + NCC=CC(=O)O	hydrolysis of the C(=O)-N bond	3
NCC=CC(N)=O + ClCl = NC(=O)C=CC(N)Cl + Cl	chlorination of a saturated carbon	-142
NCC=CCC(F)(F)F + ClCl = NC(Cl)C=CCC(F)(F)F + Cl	chlorination of a saturated carbon	-145
NCC=CCC(F)(F)F + Br = NCCC(Br)CC(F)(F)F	addition of hydrogen bromide to the C=C bond	-64
NCC=CCC(F)(F)F + O = NCC(O)CCC(F)(F)F	addition of water to the C=C bond	-60
NCC=CCC(F)(F)F + BrBr = NCC(Br)C(Br)CC(F)(F)F	addition of bromine to the C=C bond	-114
NCC=CCC(F)(F)F + C = CC(F)(F)F + CC=CCN	exchange of groups with methane	5
NCC=CCC(F)(F)F + Br = NCC(Br)CCC(F)(F)F	addition of hydrogen bromide to the C=C bond	-79
NCC=CCC(F)(F)F + [H][H] = NCCCCC(F)(F)F	hydrogenation of the C=C bond	-121
NCC=CCC(F)(F)F + Cl = NCCC(Cl)CC(F)(F)F	addition of hydrogen chloride to the C=C bond	-57
NCC=CCC(N)=O + C = C=CCN + CCC(N)=O	exchange of groups with methane	26
NCC=CCC(N)=O + Cl = NCCC(Cl)CC(N)=O	addition of hydrogen chloride to the C=C bond	-64
NCC=CCC(N)=O + [H][H] = NCCCCC(N)=O	hydrogenation of the C=C bond	-117
NCC=CCC(N)=O + C = CCC=CCN + NC=O	exchange of groups with methane	42
NCC=CCC(N)=O + O = NCC(O)CCC(N)=O	addition of water to the C=C bond	-51
NCC=CCC(N)=O + O = NCCC(O)CC(N)=O	addition of water to the C=C bond	-62
NCC=CCC(N)=O + C=CC=C = NCC1CC=CCC1CC(N)=O	Diels-Alder reaction with 1,3-butadiene	-162
NCC=CCC(N)=O + O = N + NCC=CCC(=O)O	hydrolysis of the C(=O)-N bond	6
NCC=CCCO = C=CC=CCN + O	loss of water	24
NCC=CCCO + C=CC=C = NCC1CC=CCC1CCO	Diels-Alder reaction with 1,3-butadiene	-151
NCC=CCCO + ClCl = NC(Cl)C=CCCO + Cl	chlorination of a saturated carbon	-140
NCC=CCCO + C = C=CCCO + CCN	exchange of groups with methane	21
NCC=CCCO + Br = NCC(Br)CCCO	addition of hydrogen bromide to the C=C bond	-73
NCC=CCCO + O = NCCC(O)CCO	addition of water to the C=C bond	-57
NCC=CCCO + BrBr = NCC(Br)C(Br)CCO	addition of bromine to the C=C bond	-119
NCC=CCCO + [H][H] = NCCCCCO	hydrogenation of the C=C bond	-117
NCC=CCCc1ccccc1 + O = NCCC(O)CCc1ccccc1	addition of water to the C=C bond	-52
NCC=CCCc1ccccc1 + [H][H] = NCCCCCc1ccccc1	hydrogenation of the C=C bond	-115
NCC=CCCc1ccccc1 + Cl = NCC(Cl)CCCc1ccccc1	addition of hydrogen chloride to the C=C bond	-68
NCC=CCCc1ccccc1 + ClCl = NCC=CCCc1ccccc1Cl + Cl	chlorination of the aromatic ring	-124
NCC=CCCc1ccccc1 + C = CC=CCN + CCc1ccccc1	exchange of groups with methane	14
NCC=CCCc1ccccc1 + ClCl = NC(Cl)C=CCCc1ccccc1 + Cl	chlorination of a saturated carbon	-145
NCC=CCCc1ccccc1 + O[N+](=O)[O-] = NCC=CCCc1ccccc1[N+](=O)[O-] + O	nitration of the aromatic ring with nitric acid	-118
NCC=CCCc1ccccc1 + O[N+](=O)[O-] = NCC=CCCc1ccc([N+](=O)[O-])cc1 + O	nitration of the aromatic ring with nitric acid	-129
NCC=CCN + Cl = NCCC(Cl)CN	addition of hydrogen chloride to the C=C bond	-74
NCC=CCN + C = CC=CCN + CN	exchange of groups with methane	17
NCC=CCN + C=CC=C = NCC1CC=CCC1CN	Diels-Alder reaction with 1,3-butadiene	-164
NCC=CCN + ClCl = NCC=CC(N)Cl + Cl	chlorination of a saturated carbon	-147
NCC=CCN + [H][H] = NCCCCN	hydrogenation of the C=C bond	-117
NCC=CCN + BrBr = NCC(Br)C(Br)CN	addition of bromine to the C=C bond	-136
NCC=CCN + Br = NCCC(Br)CN	addition of hydrogen bromide to the C=C bond	-80
NCC=CCN + C = C=CCN + CCN	exchange of groups with methane	19
NCC=CCO + C = CC=CCO + CN	exchange of groups with methane	16
NCC=CCO + Cl = NCC(Cl)CCO	addition of hydrogen chloride to the C=C bond	-70
NCC=CCO + [H][H] = NCCCCO	hydrogenation of the C=C bond	-132
NCC=CCO + Cl = NCCC(Cl)CO	addition of hydrogen chloride to the C=C bond	-80
NCC=CCO + ClCl = NCC=CC(O)Cl + Cl	chlorination of a saturated carbon	-140
NCC=CCO + Br = NCCC(Br)CO	addition of hydrogen bromide to the C=C bond	-83
NCC=CCO + O = NCCC(O)CO	addition of water to the C=C bond	-67
NCC=CCO + O = NCC(O)CCO	addition of water to the C=C bond	-66
NCC=CCS + C = CC=CCN + CS	exchange of groups with methane	15
NCC=CCS + C=CC=C = NCC1CC=CCC1CS	Diels-Alder reaction with 1,3-butadiene	-162
NCC=CCS + Cl = NCC(Cl)CCS	addition of hydrogen chloride to the C=C bond	-70
NCC=CCS + O = NCCC(O)CS	addition of water to the C=C bond	-59
NCC=CCS + Cl = NCCC(Cl)CS	addition of hydrogen chloride to the C=C bond	-67
NCC=CCS + O = NCC(O)CCS	addition of water to the C=C bond	-55
NCC=CCS + BrBr = NCC(Br)C(Br)CS	addition of bromine to the C=C bond	-126
NCC=CCS + C = C=CCN + CCS	exchange of groups with methane	21
NCC=CP(=O)(O)O + O = NCC(O)CP(=O)(O)O	addition of water to the C=C bond	-65
NCC=CP(=O)(O)O + [H][H] = NCCCP(=O)(O)O	hydrogenation of the C=C bond	-139
NCC=CP(=O)(O)O + Cl = NCCC(Cl)P(=O)(O)O	addition of hydrogen chloride to the C=C bond	-58
NCC=CP(=O)(O)O + Cl = NCC(Cl)CP(=O)(O)O	addition of hydrogen chloride to the C=C bond	-73
NCC=CP(=O)(O)O + O = NCCC(O)P(=O)(O)O	addition of water to the C=C bond	-49
NCC=CP(=O)(O)O + Br = NCCC(Br)P(=O)(O)O	addition of hydrogen bromide to the C=C bond	-68
NCC=CP(=O)(O)O + ClCl = NC(Cl)C=CP(=O)(O)O + Cl	chlorination of a saturated carbon	-134
NCC=CP(=O)(O)O + BrBr = NCC(Br)C(Br)P(=O)(O)O	addition of bromine to the C=C bond	-118
NCCC=CBr + C = CC=CBr + CCN	exchange of groups with methane	13
NCCC=CBr + Cl = NCCC(Cl)CBr	addition of hydrogen chloride to the C=C bond	-71
NCCC=CBr + O = NCCCC(O)Br	addition of water to the C=C bond	-69
NCCC=CBr + O = NCCC(O)CBr	addition of water to the C=C bond	-63
NCCC=CBr + Cl = NCCC=CCl + Br	exchange of bromine for chlorine	5
NCCC=CBr + [H][H] = NCCCCBr	hydrogenation of the C=C bond	-126
NCCC=CBr + C=CC=C = NCCC1CC=CCC1Br	Diels-Alder reaction with 1,3-butadiene	-177
NCCC=CBr + ClCl = NCC(Cl)C=CBr + Cl	chlorination of a saturated carbon	-124
NCCC=CC(=O)O + Br = NCCC(Br)CC(=O)O	addition of hydrogen bromide to the C=C bond	-65
NCCC=CC(=O)O + C = C=CC(=O)O + CCCN	exchange of groups with methane	28
NCCC=CC(=O)O + ClCl = NC(Cl)CC=CC(=O)O + Cl	chlorination of a saturated carbon	-147
NCCC=CC(=O)O + BrBr = NCCC(Br)C(Br)C(=O)O	addition of bromine to the C=C bond	-94
NCCC=CC(=O)O + O = NCCCC(O)C(=O)O	addition of water to the C=C bond	-45
NCCC=CC(=O)O + [H][H] = NCCCCC(=O)O	hydrogenation of the C=C bond	-113
NCCC=CC(=O)O + Br = NCCCC(Br)C(=O)O	addition of hydrogen bromide to the C=C bond	-50
NCCC=CC(=O)O + CO = COC(=O)C=CCCN + O	esterification with methanol	-21